Calculated forces (eV/Å, ±0.009) and positions (Å), distorted molecules. Atoms in the order of the SMILES, hydrogens last

CC(=O)[C@H]1CN1C=O:

Energy above the relaxed shape: 0.251 eV

C1: force (1.453, -0.360, 0.140); at (-0.891, 1.788, 0.765)
C2: force (0.302, 0.673, -0.473); at (0.244, 1.470, -0.216)
O3: force (-0.715, -1.342, 0.832); at (0.822, 2.355, -0.849)
C4: force (-1.745, 2.965, 0.846); at (0.676, 0.004, -0.397)
C5: force (0.352, -1.745, 0.420); at (0.732, -0.888, 0.745)
N6: force (-0.015, 0.752, -0.497); at (-0.356, -1.002, -0.209)
C7: force (-0.007, -1.570, 0.659); at (-0.383, -2.031, -1.142)
O8: force (-0.175, 0.611, -0.738); at (-0.106, -3.171, -0.815)
H9: force (-0.293, -0.023, -0.015); at (-1.660, 1.033, 0.701)
H10: force (-0.370, 0.093, -0.554); at (-0.448, 1.745, 1.785)
H11: force (-0.206, 0.067, 0.029); at (-1.228, 2.794, 0.561)
H12: force (1.327, -0.601, -1.455); at (1.358, -0.049, -1.172)
H13: force (-0.330, 0.391, 0.283); at (1.474, -1.695, 0.681)
H14: force (0.114, 0.002, -0.051); at (0.432, -0.558, 1.729)
H15: force (0.309, 0.088, 0.573); at (-0.779, -1.770, -2.151)

CC(C)(C)[C@H]1C(=O)N[C@@H]1c1ccc(N)cc1:

Energy above the relaxed shape: 0.542 eV

C1: force (-0.806, -0.542, 0.565); at (-1.034, 2.076, 1.134)
C2: force (-0.798, 1.338, 1.095); at (0.474, 1.911, 1.307)
C3: force (-0.667, -0.933, -1.402); at (1.165, 3.245, 0.931)
C4: force (0.899, 0.099, -0.717); at (0.766, 1.617, 2.795)
C5: force (-0.220, -1.196, 0.191); at (0.962, 0.827, 0.416)
C6: force (2.631, -1.415, -0.019); at (2.352, 0.337, 0.701)
O7: force (-2.238, -0.546, -0.023); at (3.493, 0.804, 0.771)
N8: force (0.820, 1.539, -0.051); at (1.917, -0.996, 0.837)
C9: force (-0.098, 1.415, 0.096); at (0.511, -0.705, 0.684)
C10: force (2.286, -0.423, -1.977); at (-0.210, -1.371, -0.412)
C11: force (-1.343, 0.269, 0.866); at (-1.528, -1.699, -0.328)
C12: force (-0.919, -1.060, -2.066); at (-2.211, -2.269, -1.366)
C13: force (-0.812, 1.196, 3.162); at (-1.565, -2.599, -2.615)
N14: force (-1.682, -0.597, -0.697); at (-2.223, -3.234, -3.615)
C15: force (1.800, 0.770, 1.032); at (-0.237, -2.277, -2.697)
C16: force (-2.544, -0.596, 0.262); at (0.478, -1.670, -1.625)
H17: force (0.374, 0.704, -0.414); at (-1.566, 1.141, 1.455)
H18: force (0.293, -0.257, -0.363); at (-1.429, 2.877, 1.788)
H19: force (0.057, -0.077, 0.174); at (-1.311, 2.302, 0.098)
H20: force (0.389, -0.259, 1.040); at (0.919, 3.510, -0.139)
H21: force (-0.193, 0.436, 0.454); at (0.822, 4.044, 1.554)
H22: force (0.648, 0.247, -0.106); at (2.220, 3.097, 1.047)
H23: force (-0.388, -0.240, -0.035); at (1.855, 1.567, 2.962)
H24: force (-0.040, -0.437, 0.056); at (0.279, 0.722, 3.146)
H25: force (-0.366, 0.628, 0.320); at (0.417, 2.422, 3.406)
H26: force (-0.014, 0.080, -0.565); at (0.812, 1.087, -0.617)
H27: force (-0.044, -0.073, 0.018); at (2.411, -1.815, 1.147)
H28: force (-0.095, -0.041, 0.455); at (-0.065, -0.784, 1.593)
H29: force (0.056, -0.159, -0.196); at (-2.067, -1.449, 0.588)
H30: force (0.764, 0.185, 0.174); at (-3.292, -2.500, -1.299)
H31: force (0.373, -0.031, -0.872); at (-1.816, -3.076, -4.502)
H32: force (0.768, -0.055, 0.326); at (-3.237, -3.101, -3.676)
H33: force (0.345, -0.145, -0.618); at (0.304, -2.508, -3.584)
H34: force (0.765, 0.177, -0.164); at (1.514, -1.468, -1.709)

C#CC/N=C/C=C/C(C)(C)C:

Energy above the relaxed shape: 1.772 eV

C1: force (0.147, 0.166, 0.312); at (0.891, 4.363, 3.733)
C2: force (-0.376, -0.490, 2.160); at (0.733, 4.143, 2.559)
C3: force (4.724, 5.267, -4.014); at (0.348, 3.659, 1.311)
N4: force (-0.852, -1.823, 0.882); at (0.983, 2.536, 0.787)
C5: force (0.090, -1.328, -0.691); at (0.092, 1.731, 0.361)
C6: force (0.057, 0.202, -0.341); at (0.421, 0.368, -0.028)
C7: force (-0.049, -0.056, -0.045); at (-0.515, -0.475, -0.479)
C8: force (-0.003, -0.025, 0.064); at (-0.323, -1.901, -0.913)
C9: force (-0.002, 0.035, -0.017); at (-0.780, -2.023, -2.370)
C10: force (0.001, -0.043, 0.008); at (1.128, -2.351, -0.794)
C11: force (-0.015, -0.002, -0.006); at (-1.209, -2.792, -0.036)
H12: force (0.098, 0.124, -0.044); at (1.037, 4.554, 4.766)
H13: force (-1.744, -1.634, 1.640); at (1.100, 4.591, 0.554)
H14: force (-2.114, -0.284, -0.106); at (-0.538, 4.021, 0.896)
H15: force (0.027, -0.118, 0.197); at (-0.959, 2.030, 0.267)
H16: force (-0.007, -0.008, 0.006); at (1.459, 0.080, 0.071)
H17: force (0.006, 0.004, -0.007); at (-1.539, -0.110, -0.549)
H18: force (0.002, -0.002, 0.004); at (-0.709, -3.060, -2.701)
H19: force (-0.014, -0.010, 0.007); at (-0.160, -1.408, -3.023)
H20: force (0.010, -0.006, -0.002); at (-1.817, -1.702, -2.481)
H21: force (-0.003, 0.000, -0.009); at (1.480, -2.284, 0.235)
H22: force (-0.004, 0.031, 0.008); at (1.219, -3.390, -1.114)
H23: force (0.010, 0.012, -0.008); at (1.783, -1.747, -1.422)
H24: force (0.000, -0.013, 0.001); at (-1.142, -3.829, -0.366)
H25: force (0.005, -0.001, -0.004); at (-2.254, -2.484, -0.097)
H26: force (0.006, 0.004, 0.004); at (-0.900, -2.741, 1.008)

C#Cc1cc(C(C)(C)C)no1:

Energy above the relaxed shape: 0.365 eV

C1: force (-0.015, 0.000, -0.069); at (1.474, 0.371, 4.771)
C2: force (0.020, -0.006, 0.099); at (1.198, 0.453, 3.600)
C3: force (0.006, 0.018, -0.039); at (0.867, 0.537, 2.227)
C4: force (0.001, -0.005, -0.003); at (0.219, -0.310, 1.388)
C5: force (-0.002, -0.012, -0.013); at (0.223, 0.376, 0.140)
C6: force (-0.113, -0.066, 0.029); at (-0.362, -0.092, -1.166)
C7: force (-0.016, 0.008, -0.003); at (-0.144, 0.950, -2.257)
C8: force (0.005, 0.056, 0.023); at (-1.862, -0.333, -0.973)
C9: force (-5.955, -0.828, 0.708); at (0.319, -1.405, -1.563)
N10: force (0.004, 0.006, 0.009); at (0.827, 1.534, 0.242)
O11: force (-0.009, -0.016, 0.018); at (1.242, 1.651, 1.563)
H12: force (-0.001, 0.004, -0.002); at (1.720, 0.300, 5.802)
H13: force (0.000, 0.013, -0.002); at (-0.192, -1.273, 1.630)
H14: force (0.000, -0.009, -0.004); at (-0.574, 0.589, -3.192)
H15: force (0.015, 0.003, -0.008); at (0.916, 1.142, -2.412)
H16: force (0.005, 0.002, 0.001); at (-0.619, 1.895, -1.998)
H17: force (0.004, 0.002, -0.006); at (-2.048, -1.084, -0.204)
H18: force (-0.007, -0.008, -0.002); at (-2.367, 0.588, -0.682)
H19: force (0.000, -0.008, -0.007); at (-2.301, -0.687, -1.906)
H20: force (-0.106, -0.019, 0.013); at (0.171, -2.175, -0.806)
H21: force (6.258, 0.877, -0.781); at (1.262, -1.277, -1.681)
H22: force (-0.094, -0.013, 0.040); at (-0.099, -1.768, -2.502)